**Enthalpies of isomers (calculated, isolated molecules, 298.15 K)**

C9H8O2 (±0.02 eV)

isomer,enthalpy above the lowest of these (eV)
C=Cc1ccc(C(=O)O)cc1,0.000
Cc1cc2ccc(O)cc2o1,0.291
CC(=C=O)Oc1ccccc1,1.870
C=C(/C=C/C=O)c1ccco1,2.059
C#Cc1cccc(OCO)c1,2.235
C#CCC(=O)/C(C=O)=C\C=C,3.362
CC#C[C@H]1O[C@@H]1c1ccco1,3.756
C#CCC(=O)O[C@H](C#C)C=C,4.389

C4H8OS2 (±0.007 eV)

isomer,enthalpy above the lowest of these (eV)
CS[C@H](O)/C=C/S,0.000
CS[C@H](O)/C=C\S,0.010